**Calculated acidities of COC(=O)C(N)C(=O)NC[SiH3] (isolated molecules, 298.15 K, ±0.5 kcal/mol)**

ion formed: atom | deprotonation enthalpy (kcal/mol)
- COC(=O)[C-](N)C(=O)NC[SiH3]: C | 345.3
- COC(=O)C(N)C(=O)[N-]C[SiH3]: N | 346.0
- COC(=O)C([NH-])C(=O)NC[SiH3]: N | 370.8